# Enthalpies of isomers (calculated, isolated molecules, 298.15 K, machine-learned potential, ±1 kJ/mol)

## C11H8F3NO

isomer: relative enthalpy (kJ/mol)
N#Cc1ccc(/C=C/OCC(F)(F)F)cc1: 0.3
N#Cc1ccc(/C=C\OCC(F)(F)F)cc1: 0.0

## C7H12O2S3

CS(=O)(=O)[C@H]1CCCS[C@@H]2S[C@H]21: 49.2
CS(=O)(=O)[C@H]1CCCS[C@H]2S[C@@H]21: 40.6
CS(=O)(=O)[C@H]1CCCS[C@H]2S[C@H]21: 4.6
CS(=O)(=O)[C@H]1CCCS[C@@H]2S[C@@H]21: 0.0

## C11H19N3O2

CC(=O)N[C@]12CNCO[C@@H]1C[C@H]1NCC[C@@H]12: 63.3
CC(=O)N[C@]12CNCO[C@H]1C[C@H]1NCC[C@@H]12: 57.8
CC(=O)N[C@]12CNCO[C@@H]1C[C@H]1NCC[C@H]12: 5.0
CC(=O)N[C@]12CNCO[C@H]1C[C@@H]1NCC[C@@H]12: 0.0

## C11H18O3

CC(C)(C)[C@H](O)[C@H](O)Cc1ccco1: 3.5
CC(C)(C)[C@H](O)[C@@H](O)Cc1ccco1: 0.0